# Heats of reaction, calculated (gas phase, 298.15 K, ±0.03 eV)

| reaction | type | ΔH (eV) | Gibbs energy of reaction (eV) | log10 K |
| --- | --- | --- | --- | --- |
| CN(C)CC=CC(F)(F)F + ClCl (chlorine) ⇌ CN(CCl)CC=CC(F)(F)F + Cl (hydrogen chloride) | chlorination of a saturated carbon | -1.484 | -1.448 | 24.5 |
| O=[N+]([O-])C12CCCCCC1NCCC2 + ClCl (chlorine) ⇌ O=[N+]([O-])C12CCCNC1CC(Cl)CCC2 + Cl (hydrogen chloride) | chlorination of a saturated carbon | -1.317 | -1.289 | 21.8 |